# Calculated enthalpies of isomers (gas phase, 298.15 K)

## C6H13NOS (±0.018 eV)

isomer,enthalpy above the lowest of these (eV)
CC[C@H]1CN(S)CCO1,0.000
CSN1CC[C@H](CO)C1,0.005
CON1CC[C@H](SC)C1,1.301

## C14H15Cl (±0.011 eV)

isomer,enthalpy above the lowest of these (eV)
C=C(C)/C=C(\c1ccc(Cl)cc1)C1CC1,0.000
C=C(C)/C=C(/c1ccc(Cl)cc1)C1CC1,0.013

## C15H23NO6S (±0.04 eV)

isomer,enthalpy above the lowest of these (eV)
C[C@H]1CS[C@H](C(=O)O[C@@H]2OCOCC[C@@H]2C(N)=O)O[C@H]2C[C@H]2C1,0.000
CS(=O)(=O)[C@H]1CC[C@H]2CCO[C@H]2[C@@H]1CC(=O)[C@@H]1C[C@H]([N+](=O)[O-])C1,2.349

## C7H12BrNO (±0.02 eV)

isomer,enthalpy above the lowest of these (eV)
CC(C)N1C[C@H](Br)CC1=O,0.000
CC(=O)N1CCC(Br)CC1,0.019
CCN1CC[C@H](Br)CC1=O,0.031
NC[C@H]1C[C@H](Br)CCC1=O,0.328
NC[C@H]1CCC(=O)[C@H](Br)C1,0.489
CC(C)(C)[C@H]1C(=O)N[C@@H]1Br,0.533
CC(C)(C)[C@H]1NC(=O)[C@@H]1Br,0.668
CC(C)[C@H]1CC(=O)N(Br)C1,0.931
CC[C@H]1CCN(Br)C(=O)C1,0.980
O/N=C/[C@H]1CCC[C@@H](Br)C1,1.789
Br[C@H]1CN(C2CC2)CCO1,2.174
BrN1CCO[C@H](C2CC2)C1,2.831

## C7H6N2 (±0.018 eV)

isomer,enthalpy above the lowest of these (eV)
N#Cc1ccccc1N,0.000
N#CCc1ccccn1 (2-cyanomethylpyridine),0.354
c1cnc2c[nH]cc2c1,0.470
N#CCc1ccncc1,0.514
C#Cc1ccncc1N,1.722
N#CCC#CCCC#N,2.332

## C15H18O (±0.011 eV)

isomer,enthalpy above the lowest of these (eV)
C=CC[C@H]1C[C@@H]1/C=C/c1ccc(OC)cc1,0.000
C=CC[C@H]1C[C@@H]1/C=C\c1ccc(OC)cc1,0.049
C=CC[C@H]1C[C@H]1/C=C/c1ccc(OC)cc1,0.063
C=CC[C@H]1C[C@H]1/C=C\c1ccc(OC)cc1,0.117

## C11H14N2 (±0.01 eV)

isomer,enthalpy above the lowest of these (eV)
c1ncc2c(n1)C[C@H]1CCCC[C@@H]21,0.000
c1ncc2c(n1)C[C@H]1CCCC[C@H]21,0.046

## C6H11NO (±0.008 eV)

isomer,enthalpy above the lowest of these (eV)
CC(=O)C/C=C/CN,0.000
CC(=O)C/C=C\CN,0.044